Computed conformers (isolated molecules, atoms numbered as in the SMILES, hydrogens last, ±0.1 kcal/mol)

C#C[C@@H]1CC[C@H]2CO[C@@](F)(Cl)N[C@]2(C(C)C)C1:

conformer	shape	ΔE (kcal/mol)
1	N12-C13-C14-C15 54°	0.00
2	N12-C13-C14-C15 -70°	1.50
3	N12-C13-C14-C15 -72°	2.28
4	N12-C13-C14-C15 160°	2.96
5	N12-C13-C14-C15 -40°	3.44

C#C[C@@H]1CC[C@@H]2Cc3cccnc3[C@@]2(C)C1:

conformer	shape	ΔE (kcal/mol)
1	C2 on C3 axial; C7 on C6 equatorial; C13 on C14 equatorial; C15 on C14 axial	0.00
2	differs in other angles	2.52

C#C[C@@H]1CC[C@H]2Cc3cccnc3[C@]2(C)C1:

conformer	shape	ΔE (kcal/mol)
1	C2 on C3 equatorial; C7 on C6 equatorial; C13 on C14 equatorial; C15 on C14 axial	0.00
2	differs in other angles	5.04

C#C[C@@H]1CC[C@@H]2NCCC[C@H]2CO1:

conformer	shape	ΔE (kcal/mol)
1	C5 on C6 equatorial; C12 on C11 equatorial	0.00
2	C5 on C6 equatorial; C12 on C11 equatorial	0.70
3	C5 on C6 equatorial; C12 on C11 equatorial	0.77
4	C5 on C6 equatorial; C12 on C11 equatorial	1.30
5	differs in other angles	4.74

C#C[C@@H]1CC[C@H]2NCCC[C@@H]2CO1:

conformer	shape	ΔE (kcal/mol)
1	C5 on C6 equatorial; C12 on C11 equatorial	0.00
2	C5 on C6 equatorial; C12 on C11 equatorial	3.04
3	C5 on C6 equatorial; C12 on C11 equatorial	3.71
4	C5 on C6 equatorial; C12 on C11 equatorial	4.72
5	differs in other angles	5.23

C#C[C@@H]1CC[C@H]2NCCC[C@H]2CO1:

conformer	shape	ΔE (kcal/mol)
1	C5 on C6 equatorial; C12 on C11 axial	0.00
2	C5 on C6 equatorial; C12 on C11 axial	1.23
3	differs in other angles	3.15